## Proton affinities of N#Cc1cscc1C#N, computed (isolated molecules, 298.15 K, machine-learned potential, ±2 kJ/mol)

ion formed: atom; proton affinity (kJ/mol)
N#Cc1cscc1C#[NH+]: N; 783